# Bond lengths and angles of C[S@@](=O)CSCc1ccc(Cl)cc1, calculated (isolated molecules, atoms numbered as in the SMILES, hydrogens last)

| bond | length (Å) |
| --- | --- |
| C1-S2 | 1.789 |
| S2=O3 | 1.485 |
| S2-C4 | 1.821 |
| C4-S5 | 1.791 |
| S5-C6 | 1.826 |
| C6-C7 | 1.498 |
| C7:C8 | 1.394 |
| C8:C9 | 1.392 |
| C9:C10 | 1.386 |
| C10-Cl11 | 1.732 |
| C10:C12 | 1.391 |
| C12:C13 | 1.387 |
| C13:C7 | 1.396 |

| angle | value (degrees) |
| --- | --- |
| C1-S2-O3 | 106.5 |
| C1-S2-C4 | 97.7 |
| O3-S2-C4 | 107.3 |
| S2-C4-S5 | 117.2 |
| C4-S5-C6 | 101.5 |
| S5-C6-C7 | 113.2 |
| C6-C7-C8 | 120.1 |
| C6-C7-C13 | 120.8 |
| C8-C7-C13 | 119.0 |
| C7-C8-C9 | 120.7 |
| C8-C9-C10 | 119.2 |
| C9-C10-Cl11 | 119.6 |
| C9-C10-C12 | 121.2 |
| Cl11-C10-C12 | 119.3 |